## Reaction enthalpies from bond strengths (calculated, isolated molecules, 298.15 K, bond dissociation enthalpies in kcal/mol, machine-learned potential, ±0.5 kcal/mol)

Fc1cc(C2CC2)ccn1 + N (ammonia) → NF + c1cc(C2CC2)ccn1 ((4-pyridyl)cyclopropane); broken F-C in Fc1cc(C2CC2)ccn1 126.5, N-H in N (ammonia) 107.2; formed F-N in NF 69.7, C-H in c1cc(C2CC2)ccn1 ((4-pyridyl)cyclopropane) 107.2; ΔH 233.7 - 176.9 = 56.8 kcal/mol

Fc1cc(Cc2ccccc2)ccn1 + S (hydrogen sulfide) → Sc1cc(Cc2ccccc2)ccn1 + F (hydrogen fluoride); broken C-F in Fc1cc(Cc2ccccc2)ccn1 126.4, S-H in S (hydrogen sulfide) 90.9; formed C-S in Sc1cc(Cc2ccccc2)ccn1 85.0, F-H in F (hydrogen fluoride) 136.3; ΔH 217.3 - 221.3 = -4.0 kcal/mol

Fc1cc(S)ccn1 + N (ammonia) → Nc1ccnc(F)c1 + S (hydrogen sulfide); broken C-S in Fc1cc(S)ccn1 88.4, N-H in N (ammonia) 107.2; formed C-N in Nc1ccnc(F)c1 107.3, S-H in S (hydrogen sulfide) 90.9; ΔH 195.6 - 198.2 = -2.6 kcal/mol